## Bond dissociation enthalpy by substituent, computed (isolated molecules, 298.15 K, from a machine-learned potential, ±0.5 kcal/mol)

substituent,molecule,product,bond dissociation enthalpy (kcal/mol)
dimethylamino,CN(C)C1CCNC(=O)C1,CN(C)C1CC[N]C(=O)C1 + [H],107.0
carbamoyl,NC(=O)C1CCNC(=O)C1,NC(=O)C1CC[N]C(=O)C1 + [H],107.2
ethyl,CCC1CCNC(=O)C1,CCC1CC[N]C(=O)C1 + [H],107.5
mercapto,O=C1CC(S)CCN1,O=C1CC(S)CC[N]1 + [H],108.0
cyano,N#CC1CCNC(=O)C1,N#CC1CC[N]C(=O)C1 + [H],108.6

substituent,molecule,product,bond dissociation enthalpy (kcal/mol)
benzyl,CC(C)(C)C(N)(O)CCc1ccccc1,CC(C)(C)C(N)([O])CCc1ccccc1 + [H],102.7
H,CC(C)(C)C(C)(N)O,CC(C)(C)C(C)(N)[O] + [H],103.9
dimethylamino,CN(C)CC(N)(O)C(C)(C)C,CN(C)CC(N)([O])C(C)(C)C + [H],104.1
4-pyridyl,CC(C)(C)C(N)(O)Cc1ccncc1,CC(C)(C)C(N)([O])Cc1ccncc1 + [H],104.6
fluoromethyl,CC(C)(C)C(N)(O)CCF,CC(C)(C)C(N)([O])CCF + [H],107.1

substituent,molecule,product,bond dissociation enthalpy (kcal/mol)
4-pyridyl,FCCPc1ccncc1,FCC[P]c1ccncc1 + [H],78.5
carboxy,O=C(O)PCCF,O=C(O)[P]CCF + [H],81.9
hydroxymethyl,OCPCCF,OC[P]CCF + [H],82.0
H,FCCP,FCC[PH] + [H],82.4
dihydroxyboryl,OB(O)PCCF,OB(O)[P]CCF + [H],82.4